Enthalpies of isomers (calculated, isolated molecules, 298.15 K)

C10H10FNO (±0.01 eV):

isomer,ΔH relative to the lowest isomer listed (eV)
Fc1ccc([C@H]2C[N@@]2[C@H]2CO2)cc1,0.252
Fc1ccc([C@H]2C[N@@]2[C@@H]2CO2)cc1,0.214
Fc1ccc([C@H]2C[N@]2[C@@H]2CO2)cc1,0.110
Fc1ccc([C@H]2C[N@]2[C@H]2CO2)cc1,0.000

C8H13NO2 (±0.02 eV):

isomer,ΔH relative to the lowest isomer listed (eV)
C=C[C@H]1CCC[C@@H](ON=O)C1,2.069
C=C(C)C[C@](O)(C#N)COC,0.633
O=C(O[C@H]1CCNC1)C1CC1,0.000

C11H7N5OS (±0.03 eV):

isomer,ΔH relative to the lowest isomer listed (eV)
O=C(Nc1cccc2scnc12)c1ccnnn1,0.513
O=C(Nc1ccc2ncnnc2c1)c1cscn1,0.000

C9H12N6O2 (±0.012 eV):

isomer,ΔH relative to the lowest isomer listed (eV)
CN(/C=N\O)COc1cc(N)c2[nH]cnc2n1,0.131
CN(/C=N/O)COc1cc(N)c2[nH]cnc2n1,0.000

C8H6F3N (±0.01 eV):

isomer,ΔH relative to the lowest isomer listed (eV)
N#C/C=C/C=C\C=C/C(F)(F)F,0.207
N#C/C=C/C=C/C=C\C(F)(F)F,0.115
N#C/C=C/C=C\C=C\C(F)(F)F,0.077
N#C/C=C/C=C/C=C/C(F)(F)F,0.000

C12H18FN3O3S (±0.04 eV):

isomer,ΔH relative to the lowest isomer listed (eV)
N#C[C@]1(F)C[C@H]2[C@H](C[C@H]2N)C[C@H]1S(=O)(=O)NC1COC1,1.330
C[C@H]1C[C@H](F)C[C@@H](OC(=O)c2nnns2)C[C@@H]1CCO,0.000